Proton affinities, calculated (isolated molecules, 298.15 K, from a machine-learned potential, ±0.7 kcal/mol)

**C#CN(C(=O)Nc1conn1)C1CNCC(F)C1(F)OC**

ion formed: atom; proton affinity (kcal/mol)
C#CN(C(=O)Nc1conn1)C1C[NH2+]CC(F)C1(F)OC: N; 223.6
C#CN(C(=[OH+])Nc1conn1)C1CNCC(F)C1(F)OC: O; 213.5
C#CN(C(=O)Nc1con[nH+]1)C1CNCC(F)C1(F)OC: N; 203.4
C#CN(C(=O)Nc1co[nH+]n1)C1CNCC(F)C1(F)OC: N; 195.4

**C#CN(C(=O)c1ccncc1)C1CC1**

C#CN(C(=O)c1cc[nH+]cc1)C1CC1: N; 222.9
C#CN(C(=[OH+])c1ccncc1)C1CC1: O; 207.8

**C#CN(C(=O)c1nccc(C(C)=O)n1)C1CCCCCC1C(F)F**

C#CN(C(=O)c1nccc(C(C)=O)[nH+]1)C1CCCCCC1C(F)F: N; 219.2
C#CN(C(=O)c1nc(C(C)=O)cc[nH+]1)C1CCCCCC1C(F)F: N; 217.6
C#CN(C(=[OH+])c1nccc(C(C)=O)n1)C1CCCCCC1C(F)F: O; 214.8
C#CN(C(=O)c1nccc(C(C)=[OH+])n1)C1CCCCCC1C(F)F: O; 200.4